Conformers (computed, isolated molecules, atoms numbered as in the SMILES, hydrogens last, machine-learned potential, ±0.4 kJ/mol)

C[C@@H]([C@H]1CCCO[C@@H]1C)[C@H]1CCC[C@H]1Cl:

conformer,shape,ΔE (kJ/mol)
1,C1-C2-C3-C4 -80°; C1-C2-C10-C11 62°; C2 on C3 equatorial; C9 on C8 equatorial,0.0
2,C1-C2-C3-C4 68°; C1-C2-C10-C11 48°; C2 on C3 axial; C9 on C8 axial,21.2
3,C1-C2-C3-C4 -69°; C1-C2-C10-C11 57°,21.7
4,C1-C2-C3-C4 82°; C1-C2-C10-C11 52°,22.5
5,C1-C2-C3-C4 -68°; C1-C2-C10-C11 60°,22.7

C[C@H]1OCCCC[C@H]1Cl:

conformer,shape,ΔE (kJ/mol)
1,differs in other angles,0.0
2,differs in other angles,2.4
3,differs in other angles,7.1
4,differs in other angles,9.3